Computed positions (nm) and forces (kJ/mol/nm, ±9), distorted molecules. Atoms in the order of the SMILES, hydrogens last

# CC(=O)O[C@@H](CN(C)C)[C@H]1CO1

Energy above the relaxed shape: 189.8 kJ/mol

atom x y z Fx Fy Fz
C1 -0.2395 0.2214 -0.2280 -254 1167 5769
C2 -0.1604 0.1054 -0.1691 1506 624 -4888
O3 -0.0882 0.0393 -0.2478 -1425 534 2412
O4 -0.1674 0.0980 -0.0401 961 -2446 1011
C5 -0.0845 -0.0209 0.0084 67 7654 7193
C6 0.0594 0.0283 0.0320 -87 773 -3088
N7 0.1461 -0.0854 0.0357 2186 -333 444
C8 0.2732 -0.0468 0.1029 1211 -121 -1577
C9 0.1780 -0.1369 -0.0979 1192 2424 -211
C10 -0.1517 -0.0565 0.1434 -1364 948 -2906
C11 -0.0784 -0.1089 0.2519 663 -2700 2576
O12 -0.1273 0.0227 0.2584 638 959 -205
H13 -0.1924 0.3184 -0.1742 -1160 -1916 -1415
H14 -0.3428 0.2090 -0.1835 866 520 -726
H15 -0.2398 0.2275 -0.3295 199 5 -2513
H16 -0.0837 -0.0937 -0.0505 -481 -5597 -5080
H17 0.0735 0.0846 0.1203 -373 480 1019
H18 0.0882 0.1007 -0.0567 -448 -1106 1320
H19 0.3391 0.0310 0.0479 -1438 -481 441
H20 0.3458 -0.1303 0.1018 -725 -71 328
H21 0.2568 -0.0127 0.2034 -165 79 388
H22 0.2376 -0.0536 -0.1548 -1118 -1138 525
H23 0.2466 -0.2196 -0.0956 -97 -575 310
H24 0.0868 -0.1580 -0.1492 -305 -251 -558
H25 -0.2602 -0.0690 0.1265 594 -567 365
H26 -0.1343 -0.1772 0.3219 740 557 -716
H27 0.0328 -0.1293 0.2494 -1381 578 -215

# S=C(CCl)c1cccs1

Energy above the relaxed shape: 22.8 kJ/mol

atom x y z Fx Fy Fz
S1 0.1974 -0.1918 -0.1236 224 -100 -220
C2 0.0677 -0.1324 -0.0450 200 -174 315
C3 -0.0296 -0.2286 0.0155 -2317 273 357
Cl4 -0.0264 -0.2257 0.2004 41 87 -952
C5 0.0439 0.0080 -0.0292 -100 805 -248
C6 -0.0627 0.0716 0.0325 -479 -1346 711
C7 -0.0568 0.2115 0.0300 477 -600 -835
C8 0.0499 0.2539 -0.0427 1119 -382 -256
S9 0.1520 0.1254 -0.0997 -846 187 462
H10 -0.1397 -0.2007 -0.0142 2009 -573 555
H11 -0.0072 -0.3314 -0.0117 -14 227 -29
H12 -0.1409 0.0134 0.0843 491 476 -345
H13 -0.1296 0.2758 0.0691 -784 683 562
H14 0.0822 0.3538 -0.0616 -19 435 -77

# C#CCC(=O)C[C@@H](O)F

Energy above the relaxed shape: 123.2 kJ/mol

atom x y z Fx Fy Fz
C1 -0.0362 -0.2134 0.2387 13 3 24
C2 -0.0728 -0.1799 0.1290 -1 26 -48
C3 -0.1134 -0.1376 -0.0047 -59 -50 -73
C4 -0.0139 -0.0424 -0.0691 -293 -983 608
O5 0.0171 -0.0564 -0.1854 31 164 -60
C6 0.0422 0.0686 0.0166 -691 -2199 -443
C7 0.0615 0.1798 -0.0751 2874 7569 6062
O8 0.1550 0.1793 -0.1677 -161 -1726 -2030
F9 -0.0545 0.2414 -0.1072 -1425 -629 -1241
H10 -0.0051 -0.2439 0.3356 -3 1 -8
H11 -0.1266 -0.2227 -0.0711 -30 -38 -1
H12 -0.2087 -0.0843 0.0013 -1 -8 0
H13 -0.0255 0.0904 0.0991 25 235 -177
H14 0.1356 0.0327 0.0605 26 222 -184
H15 0.1098 0.2739 0.0012 -1094 -2348 -1406
H16 0.1273 0.0991 -0.2144 793 -238 -1024

# C/N=C(\CCCO)C1CC1

Energy above the relaxed shape: 94.7 kJ/mol

atom x y z Fx Fy Fz
C1 0.0877 -0.1946 0.1487 237 1445 -3048
N2 -0.0285 -0.1500 0.0619 -355 86 592
C3 -0.0615 -0.0255 0.0506 2778 -944 862
C4 0.0228 0.0883 0.1112 -1349 1068 -915
C5 0.0900 0.1799 0.0028 -2952 -2319 -1909
C6 0.1878 0.1036 -0.0851 -921 -1718 1880
O7 0.2888 0.0555 0.0090 2165 -920 -2453
C8 -0.1741 0.0141 -0.0334 -1077 1694 -34
C9 -0.1832 -0.0434 -0.1730 -229 -1326 1154
C10 -0.2806 -0.0903 -0.0632 2479 -469 256
H11 0.0992 -0.3016 0.1309 166 264 53
H12 0.0673 -0.1764 0.2504 -177 266 1182
H13 0.1780 -0.1338 0.1124 -906 -1146 829
H14 0.0958 0.0552 0.1799 632 -543 652
H15 -0.0521 0.1480 0.1662 460 97 -42
H16 0.0027 0.2110 -0.0659 1338 -36 851
H17 0.1375 0.2631 0.0405 773 1759 1088
H18 0.2239 0.1687 -0.1610 650 256 -659
H19 0.1346 0.0132 -0.1251 513 828 -130
H20 0.3646 0.0089 -0.0455 -2309 1405 1593
H21 -0.2060 0.1239 -0.0144 390 -1937 -578
H22 -0.1083 -0.1176 -0.2004 -13 343 175
H23 -0.2202 0.0153 -0.2532 -360 461 -375
H24 -0.3768 -0.0536 -0.0675 -1809 518 -124
H25 -0.2628 -0.1861 -0.0086 -129 865 -903

# C=C(C)C(=N)CC#CC

Energy above the relaxed shape: 26.1 kJ/mol

atom x y z Fx Fy Fz
C1 -0.0892 -0.2732 0.0213 261 1243 84
C2 -0.1230 -0.1609 -0.0477 -267 -1381 170
C3 -0.2381 -0.1646 -0.1474 887 251 699
C4 -0.0513 -0.0344 -0.0306 507 -52 182
N5 -0.0882 0.0648 -0.1011 -520 -437 -116
C6 0.0672 -0.0341 0.0686 -1174 315 484
C7 0.1309 0.0969 0.0783 53 -41 -48
C8 0.1780 0.2082 0.0803 125 482 495
C9 0.2417 0.3424 0.0917 1319 -3013 -1722
H10 -0.1459 -0.3623 0.0064 -200 -493 -63
H11 -0.0100 -0.2766 0.0974 -402 53 -514
H12 -0.3086 -0.0869 -0.1221 -436 1 195
H13 -0.2027 -0.1361 -0.2450 190 -126 -446
H14 -0.2815 -0.2638 -0.1476 -212 26 -98
H15 -0.0320 0.1446 -0.0799 552 744 146
H16 0.1356 -0.1112 0.0379 454 -232 -140
H17 0.0269 -0.0660 0.1678 348 304 -608
H18 0.3473 0.3276 0.0595 -534 321 474
H19 0.2361 0.3830 0.1862 -118 718 1929
H20 0.1991 0.4045 0.0204 -832 1316 -1101

# CC(C)(C)CO/C=C\S(C)(=O)=O

Energy above the relaxed shape: 66.1 kJ/mol

atom x y z Fx Fy Fz
C1 0.0164 0.1645 0.1348 7 9 7
C2 0.1313 0.1025 0.0558 35 -7 -46
C3 0.1677 -0.0331 0.1158 -28 11 4
C4 0.2528 0.1949 0.0576 -27 16 34
C5 0.0899 0.0860 -0.0899 -88 212 58
O6 -0.0258 0.0026 -0.1030 1344 -1556 -939
C7 0.0061 -0.1274 -0.1439 -9474 941 5260
C8 -0.0929 -0.2220 -0.1105 2804 1185 -1315
S9 -0.2335 -0.1978 -0.0094 106 303 60
C10 -0.3338 -0.0833 -0.0986 53 -8 -2
O11 -0.3022 -0.3235 -0.0045 85 25 -55
O12 -0.1931 -0.1337 0.1125 -9 -53 -27
H13 0.0464 0.1801 0.2384 -1 -2 -5
H14 -0.0117 0.2614 0.0930 3 5 -1
H15 -0.0707 0.0992 0.1340 -7 -10 -3
H16 0.2468 -0.0817 0.0584 14 -10 -10
H17 0.0809 -0.0990 0.1196 4 10 -4
H18 0.2038 -0.0200 0.2178 11 3 19
H19 0.2295 0.2918 0.0131 4 -14 3
H20 0.2849 0.2121 0.1603 15 8 -1
H21 0.3366 0.1513 0.0031 12 -3 -11
H22 0.0622 0.1824 -0.1325 57 54 7
H23 0.1716 0.0434 -0.1489 29 82 26
H24 0.0866 -0.1457 -0.1920 5245 -1028 -3114
H25 -0.0777 -0.3228 -0.1457 -181 -145 64
H26 -0.3635 -0.1285 -0.1927 -9 -7 -27
H27 -0.2770 0.0080 -0.1137 14 -15 1
H28 -0.4206 -0.0648 -0.0357 -19 -7 15

# CC(=O)CN(C=O)C[SiH3]

Energy above the relaxed shape: 310.0 kJ/mol

atom x y z Fx Fy Fz
C1 0.2281 0.1808 -0.0013 16 4 26
C2 0.0954 0.1111 -0.0003 90 47 181
O3 -0.0105 0.1694 0.0030 -11 -40 -38
C4 0.0996 -0.0414 -0.0035 762 171 1846
N5 -0.0206 -0.0978 -0.0588 3030 660 4259
C6 -0.0087 -0.0710 -0.1814 -15852 -8221 3258
O7 0.0453 -0.0314 -0.2654 10265 6545 -9760
C8 -0.1282 -0.1433 0.0280 -286 -17 -533
Si9 -0.2132 -0.0130 0.1364 -16 114 -48
H10 0.2979 0.1321 0.0668 -7 13 -11
H11 0.2695 0.1727 -0.1020 17 12 2
H12 0.2160 0.2854 0.0250 -2 -11 -14
H13 0.1128 -0.0772 0.0987 213 84 60
H14 0.1853 -0.0735 -0.0627 72 -34 107
H15 -0.1320 -0.1250 -0.2292 1431 585 932
H16 -0.2048 -0.1884 -0.0355 65 79 -144
H17 -0.0910 -0.2240 0.0918 155 69 -111
H18 -0.1175 0.0485 0.2302 -1 -9 -3
H19 -0.2830 0.0881 0.0557 21 -16 18
H20 -0.3123 -0.0896 0.2154 38 -34 -23

# C#CC[C@@H]1C(=O)OC[C@H]1CCl

Energy above the relaxed shape: 104.8 kJ/mol

atom x y z Fx Fy Fz
C1 0.0590 0.2089 -0.2470 548 247 -904
C2 -0.0084 0.1882 -0.1527 -1694 -238 3293
C3 -0.0855 0.1655 -0.0279 -856 -2416 -1924
C4 -0.0788 0.0139 0.0084 -2651 -1278 -2007
C5 -0.1783 -0.0274 0.1200 2209 744 -129
O6 -0.2791 0.0277 0.1437 -1883 395 310
O7 -0.1221 -0.1195 0.2026 30 -621 -525
C8 0.0025 -0.1654 0.1478 363 786 -1252
C9 0.0466 -0.0467 0.0537 456 -1070 1064
C10 0.1416 -0.0804 -0.0511 -75 -4978 -2488
Cl11 0.2892 -0.1763 0.0113 -787 847 -126
H12 0.1115 0.2430 -0.3274 1014 365 -1541
H13 -0.1920 0.1875 -0.0491 593 99 431
H14 -0.0495 0.2158 0.0558 567 1368 1097
H15 -0.1157 -0.0455 -0.0845 458 860 1190
H16 -0.0067 -0.2524 0.0802 -411 44 596
H17 0.0710 -0.1887 0.2297 -193 217 -277
H18 0.0961 0.0243 0.1091 1054 1674 1912
H19 0.0947 -0.1626 -0.1253 764 1704 1515
H20 0.1771 -0.0064 -0.1164 496 1248 -241